Bonds broken and formed (calculated, isolated molecules, 298.15 K, bond dissociation enthalpies in kJ/mol, ±1.9 kJ/mol):

NC1CCOC1 + hydrogen chloride, Cl -> ClC1CCOC1 + ammonia, N; broken C-N in NC1CCOC1 354, Cl-H in hydrogen chloride, Cl 431; formed C-Cl in ClC1CCOC1 347, N-H in ammonia, N 449; ΔH 785 - 796 = -11 kJ/mol

NC1COC(N)C1 + chloromethane, CCl -> methane, C + NC1CC(N)C(Cl)O1; broken H-C in NC1COC(N)C1 390, C-Cl in chloromethane, CCl 350; formed H-C in methane, C 438, C-Cl in NC1CC(N)C(Cl)O1 350; ΔH 740 - 788 = -48 kJ/mol